Conformers, computed (gas phase, atoms numbered as in the SMILES, hydrogens last, from a machine-learned potential, ±0.1 kcal/mol)

CC(C)c1ccc2cc(C#N)oc2c1

conformer	shape	energy above the lowest (kcal/mol)
1	C1-C2-C4-C5 -62°	0.00
2	C1-C2-C4-C5 118°	0.13

COC(=O)CNC(=O)OCCc1ccccc1

conformer	shape	energy above the lowest (kcal/mol)
1	C1-O2-C3-O4 0°; O2-C3-C5-N6 174°; C3-C5-N6-C7 -113°; C5-N6-C7-O8 -17°; N6-C7-O9-C10 -172°	0.00
2	C1-O2-C3-O4 1°; O2-C3-C5-N6 170°; C3-C5-N6-C7 -74°; C5-N6-C7-O8 169°; N6-C7-O9-C10 -176°	0.71
3	C1-O2-C3-O4 -1°; O2-C3-C5-N6 -174°; C3-C5-N6-C7 78°; C5-N6-C7-O8 17°; N6-C7-O9-C10 -177°	1.22
4	C1-O2-C3-O4 2°; O2-C3-C5-N6 5°; C3-C5-N6-C7 71°; C5-N6-C7-O8 15°; N6-C7-O9-C10 179°	1.52
5	C1-O2-C3-O4 -2°; O2-C3-C5-N6 -7°; C3-C5-N6-C7 -72°; C5-N6-C7-O8 -15°; N6-C7-O9-C10 177°	1.63

COC(=O)c1[nH]ncc1C

conformer	shape	energy above the lowest (kcal/mol)
1	C1-O2-C3-O4 -1°; O2-C3-C5-N6 179°	0.00
2	C1-O2-C3-O4 0°; O2-C3-C5-N6 0°	0.46

18
COC(=O)c1[nH]ncc1C conformer 1, 0.00 kcal/mol
C -0.025 -0.728 2.914
O 0.168 -0.460 1.520
C -0.902 0.064 0.911
O -1.955 0.290 1.461
C -0.657 0.339 -0.503
N -1.664 0.855 -1.248
N -1.320 1.066 -2.515
C -0.046 0.670 -2.581
C 0.435 0.199 -1.346
C 1.798 -0.327 -1.042
H -0.261 0.190 3.443
H 0.914 -1.142 3.262
H -0.835 -1.439 3.052
H -2.586 1.077 -0.917
H 0.485 0.738 -3.515
H 1.767 -1.389 -0.806
H 2.450 -0.187 -1.902
H 2.237 0.183 -0.188

18
COC(=O)c1[nH]ncc1C conformer 2, 0.46 kcal/mol
C 2.999 -1.159 -0.667
O 1.820 -0.988 0.128
C 0.877 -0.209 -0.438
O 0.992 0.309 -1.520
C -0.292 -0.080 0.427
N -0.382 -0.679 1.641
N -1.533 -0.427 2.259
C -2.200 0.360 1.411
C -1.473 0.618 0.235
C -1.876 1.446 -0.938
H 3.466 -0.197 -0.859
H 2.749 -1.630 -1.614
H 3.654 -1.795 -0.083
H 0.311 -1.263 2.073
H -3.181 0.715 1.675
H -1.887 0.854 -1.851
H -2.869 1.862 -0.781
H -1.177 2.265 -1.098

CC(C)[C@](N)(C#N)CC1CC1

conformer	shape	energy above the lowest (kcal/mol)
1	C1-C2-C4-N5 -179°; C2-C4-N5-H19 174°; C2-C4-C8-C9 -178°; C4-C8-C9-C10 160°	0.00
2	C1-C2-C4-N5 54°; C2-C4-N5-H19 178°; C2-C4-C8-C9 -58°; C4-C8-C9-C10 169°	1.14
3	C1-C2-C4-N5 -57°; C2-C4-N5-H19 -54°; C2-C4-C8-C9 -175°; C4-C8-C9-C10 -152°	1.32
4	C1-C2-C4-N5 60°; C2-C4-N5-H19 -57°; C2-C4-C8-C9 -59°; C4-C8-C9-C10 -86°	2.38
5	C1-C2-C4-N5 -71°; C2-C4-N5-H19 178°; C2-C4-C8-C9 58°; C4-C8-C9-C10 148°	2.84

OCOCn1cnnn1

conformer	shape	energy above the lowest (kcal/mol)
1	H10-O1-C2-O3 90°; O1-C2-O3-C4 -48°; C2-O3-C4-N5 -59°; O3-C4-N5-C6 -87°; hydrogen bond O1-H···N9 2.29 Å	0.00
2	H10-O1-C2-O3 -69°; O1-C2-O3-C4 -68°; C2-O3-C4-N5 -78°; O3-C4-N5-C6 -75°	0.81
3	H10-O1-C2-O3 -78°; O1-C2-O3-C4 82°; C2-O3-C4-N5 -80°; O3-C4-N5-C6 -87°; hydrogen bond O1-H···N9 2.17 Å	0.81
4	H10-O1-C2-O3 71°; O1-C2-O3-C4 58°; C2-O3-C4-N5 63°; O3-C4-N5-C6 -96°	1.35

15
OCOCn1cnnn1 conformer 1, 0.00 kcal/mol
O 1.747 0.891 -1.329
C 0.418 0.724 -1.685
O -0.488 1.354 -0.778
C -0.233 1.083 0.558
N -0.296 -0.341 0.861
C -1.320 -1.140 1.193
N -0.893 -2.378 1.275
N 0.430 -2.327 0.966
N 0.795 -1.117 0.716
H 1.998 0.157 -0.757
H 0.244 1.226 -2.630
H 0.162 -0.335 -1.760
H -0.999 1.587 1.139
H 0.757 1.413 0.862
H -2.322 -0.796 1.369

15
OCOCn1cnnn1 conformer 2, 0.81 kcal/mol
O 1.772 0.647 -1.939
C 1.296 -0.453 -1.228
O -0.118 -0.531 -1.254
C -0.739 0.495 -0.538
N -0.706 0.251 0.890
C -1.410 -0.605 1.646
N -0.979 -0.546 2.882
N 0.027 0.374 2.870
N 0.201 0.852 1.687
H 1.602 0.500 -2.872
H 1.658 -0.335 -0.208
H 1.631 -1.398 -1.650
H -0.259 1.458 -0.701
H -1.776 0.522 -0.858
H -2.200 -1.231 1.274

15
OCOCn1cnnn1 conformer 3, 0.81 kcal/mol
O 2.074 0.670 -0.024
C 1.328 1.103 -1.107
O 0.325 0.183 -1.523
C -0.854 0.237 -0.800
N -0.783 -0.470 0.471
C -1.000 -1.755 0.778
N -0.727 -1.948 2.048
N -0.319 -0.741 2.517
N -0.348 0.149 1.584
H 1.567 0.801 0.784
H 0.847 2.066 -0.907
H 2.004 1.179 -1.951
H -1.141 1.262 -0.559
H -1.627 -0.243 -1.393
H -1.347 -2.494 0.080

15
OCOCn1cnnn1 conformer 4, 1.35 kcal/mol
O -1.390 -1.709 -0.692
C -0.568 -1.590 0.433
O 0.781 -1.357 0.098
C 0.990 -0.211 -0.676
N 0.610 1.005 0.009
C -0.534 1.709 -0.041
N -0.463 2.707 0.804
N 0.766 2.599 1.386
N 1.411 1.587 0.923
H -1.190 -2.540 -1.128
H -0.972 -0.761 1.012
H -0.551 -2.495 1.034
H 2.054 -0.163 -0.876
H 0.418 -0.245 -1.602
H -1.361 1.464 -0.683

C=CC[C@](N)(C#N)C(=C)C

conformer	shape	energy above the lowest (kcal/mol)
1	C1-C2-C3-C4 -111°; C2-C3-C4-N5 63°; C3-C4-N5-H16 -55°; C3-C4-C8-C9 -104°	0.00
2	C1-C2-C3-C4 126°; C2-C3-C4-N5 -177°; C3-C4-N5-H16 -176°; C3-C4-C8-C9 126°	0.44
3	C1-C2-C3-C4 -112°; C2-C3-C4-N5 -175°; C3-C4-N5-H16 -57°; C3-C4-C8-C9 124°	0.75
4	C1-C2-C3-C4 -128°; C2-C3-C4-N5 -68°; C3-C4-N5-H16 -179°; C3-C4-C8-C9 -113°	1.21
5	C1-C2-C3-C4 -113°; C2-C3-C4-N5 61°; C3-C4-N5-H16 -171°; C3-C4-C8-C9 4°	1.67